Geometry and vibrations (computed, isolated molecules, Å, at the energy minimum)

CCC/C(=N/CS)OC, C6H13NOS:

22
CCC/C(=N/CS)OC C6H13NOS
C -2.8869 -0.2626 1.4779
C -1.9397 -0.2505 0.2874
C -0.5228 0.0996 0.7103
C 0.4514 0.1300 -0.4307
N 0.0818 -0.0999 -1.6210
C 1.0895 -0.0437 -2.6576
S 2.0991 -1.5512 -2.7829
O 1.7624 0.3953 -0.1582
C 2.1530 0.7294 1.1680
H -2.5662 -0.9843 2.2300
H -2.9328 0.7167 1.9561
H -3.8966 -0.5300 1.1711
H -1.9311 -1.2211 -0.2064
H -2.2751 0.4646 -0.4624
H -0.1713 -0.6225 1.4531
H -0.5140 1.0719 1.2116
H 0.5902 0.0243 -3.6202
H 1.7578 0.8085 -2.5429
H 2.8185 -1.3285 -1.6786
H 3.2221 0.9066 1.1199
H 1.9553 -0.0866 1.8610
H 1.6555 1.6339 1.5144

Vibrational wavenumbers, cm⁻¹: 43, 56, 74, 110, 135, 153, 202, 227, 251, 270, 324, 352, 401, 511, 590, 648, 710, 755, 787, 830, 888, 931, 1038, 1058, 1076, 1126, 1135, 1143, 1178, 1182, 1246, 1262, 1266, 1318, 1336, 1340, 1417, 1421, 1471, 1486, 1493, 1497, 1509, 1514, 1514, 1516, 1731, 2716, 3021, 3032, 3045, 3056, 3065, 3070, 3092, 3118, 3120, 3122, 3130, 3159
Zero-point energy: 492.1 kJ/mol
Entropy at 298.15 K (vibrations below 60 cm^-1 counted as 60): 448.5 J/(mol K)
Rotational constants (GHz): 1.961, 0.717, 0.572

CCC/C(=N\CS)OC, C6H13NOS:

22
CCC/C(=N\CS)OC C6H13NOS
C 2.0340 1.0616 0.7713
C 1.2291 0.1567 1.6931
C 0.3918 -0.8718 0.9274
C -0.6658 -0.2158 0.0871
N -0.7551 -0.0999 -1.1755
C 0.2810 -0.6585 -2.0086
S 0.0640 -2.4374 -2.3338
O -1.6191 0.3141 0.8779
C -2.6702 1.0068 0.2085
H 1.3830 1.5980 0.0795
H 2.5976 1.8005 1.3386
H 2.7453 0.4833 0.1800
H 1.9019 -0.3784 2.3642
H 0.5652 0.7544 2.3176
H 1.0291 -1.4959 0.3042
H -0.1189 -1.5290 1.6310
H 0.2737 -0.1369 -2.9604
H 1.2847 -0.5748 -1.5874
H -1.1527 -2.3160 -2.8758
H -3.3319 1.3546 0.9944
H -2.2725 1.8438 -0.3610
H -3.1944 0.3407 -0.4723

Vibrational wavenumbers, cm⁻¹: 41, 57, 91, 117, 149, 197, 207, 225, 256, 268, 337, 399, 414, 493, 617, 682, 704, 760, 816, 841, 879, 908, 1020, 1043, 1073, 1103, 1117, 1141, 1184, 1227, 1242, 1253, 1294, 1308, 1332, 1370, 1387, 1422, 1477, 1483, 1490, 1501, 1508, 1509, 1513, 1522, 1717, 2706, 3031, 3048, 3051, 3057, 3071, 3087, 3109, 3117, 3125, 3128, 3136, 3169
Zero-point energy: 493.6 kJ/mol
Entropy at 298.15 K (vibrations below 60 cm^-1 counted as 60): 441.1 J/(mol K)
Rotational constants (GHz): 1.521, 0.937, 0.684

N#CCOCC(N)=O, C4H6N2O2:

14
N#CCOCC(N)=O C4H6N2O2
N -0.4230 1.1717 -3.1810
C -0.0600 0.3034 -2.5103
C 0.3917 -0.7975 -1.6370
O 0.5577 -0.3853 -0.3073
C -0.6688 -0.0438 0.3197
C -0.4363 0.4019 1.7494
N 0.8546 0.5039 2.1262
O -1.3860 0.6477 2.4647
H 1.3579 -1.1492 -1.9884
H -0.3296 -1.6156 -1.7143
H -1.3445 -0.9022 0.3421
H -1.1632 0.7755 -0.2084
H 1.0583 0.8084 3.0597
H 1.5911 0.2813 1.4848

Vibrational wavenumbers, cm⁻¹: 30, 64, 116, 200, 220, 274, 339, 356, 468, 529, 548, 620, 674, 893, 912, 990, 1040, 1062, 1110, 1170, 1266, 1307, 1377, 1401, 1429, 1490, 1499, 1616, 1780, 2295, 3032, 3036, 3082, 3131, 3611, 3754
Zero-point energy: 279.5 kJ/mol
Entropy at 298.15 K (vibrations below 60 cm^-1 counted as 60): 385.7 J/(mol K)
Rotational constants (GHz): 4.775, 1.008, 0.927

CC(C)(C/C=N/O)[C@@H]1CC[C@@H]1[N+](=O)[O-], C9H16N2O3:

30
CC(C)(C/C=N/O)[C@@H]1CC[C@@H]1[N+](=O)[O-] C9H16N2O3
C 1.6570 0.1039 1.5394
C 0.2291 0.0208 0.9942
C -0.6690 0.8882 1.8763
C -0.2961 -1.4303 1.0571
C 0.5456 -2.4157 0.3174
N 0.1386 -2.8715 -0.8006
O 1.0829 -3.7582 -1.3456
C 0.2881 0.4675 -0.4668
C 0.6502 1.9088 -0.8903
C -0.2290 1.6967 -2.1434
C -0.9286 0.5251 -1.4381
N -2.1963 0.9437 -0.7680
O -2.9670 0.0486 -0.4483
O -2.3794 2.1301 -0.5397
H 2.3580 -0.4671 0.9294
H 1.6982 -0.2792 2.5600
H 1.9965 1.1401 1.5567
H -1.7246 0.7841 1.6346
H -0.5426 0.5879 2.9173
H -0.4012 1.9415 1.8018
H -1.3090 -1.4644 0.6554
H -0.3445 -1.7277 2.1078
H 1.5071 -2.7381 0.7111
H 0.6434 -4.0653 -2.1411
H 0.9790 -0.2058 -0.9806
H 0.2088 2.6540 -0.2328
H 1.7038 2.1288 -1.0422
H 0.3448 1.3208 -2.9878
H -0.8664 2.5160 -2.4583
H -1.1774 -0.3832 -1.9749

Vibrational wavenumbers, cm⁻¹: 34, 59, 80, 89, 130, 141, 168, 200, 246, 261, 278, 301, 316, 328, 351, 357, 395, 401, 462, 495, 548, 595, 618, 667, 741, 778, 834, 874, 882, 917, 942, 955, 960, 968, 981, 1000, 1017, 1030, 1066, 1090, 1110, 1123, 1188, 1208, 1231, 1250, 1252, 1273, 1275, 1283, 1299, 1314, 1350, 1358, 1389, 1406, 1410, 1429, 1442, 1472, 1486, 1493, 1499, 1502, 1514, 1527, 1602, 1699, 3026, 3036, 3041, 3046, 3083, 3087, 3102, 3104, 3105, 3110, 3120, 3137, 3142, 3155, 3162, 3845
Zero-point energy: 665.4 kJ/mol
Entropy at 298.15 K (vibrations below 60 cm^-1 counted as 60): 499.9 J/(mol K)
Rotational constants (GHz): 0.912, 0.503, 0.459

CC(C)(C/C=N/O)[C@@H]1CC[C@H]1[N+](=O)[O-], C9H16N2O3:

30
CC(C)(C/C=N/O)[C@@H]1CC[C@H]1[N+](=O)[O-] C9H16N2O3
C 0.1727 1.5494 1.6529
C 0.2942 0.9648 0.2477
C 1.7315 1.1447 -0.2415
C -0.6985 1.7195 -0.6604
C -0.7040 1.2605 -2.0799
N -1.7225 0.6399 -2.5279
O -1.5302 0.2802 -3.8705
C -0.0604 -0.5184 0.2038
C -1.4335 -1.0506 0.6785
C -0.7089 -2.3331 1.1496
C 0.5858 -1.5134 1.1860
N 1.8352 -2.1769 0.7187
O 1.7766 -2.8321 -0.3102
O 2.8482 -2.0031 1.3835
H 0.3920 2.6173 1.6291
H 0.8814 1.0873 2.3399
H -0.8320 1.4270 2.0576
H 1.9953 2.2026 -0.2819
H 2.4315 0.6530 0.4359
H 1.8766 0.7170 -1.2340
H -1.7086 1.6071 -0.2632
H -0.4474 2.7833 -0.6315
H 0.1492 1.4394 -2.7299
H -2.3535 -0.1613 -4.0886
H 0.1153 -0.9069 -0.8018
H -1.8207 -0.4823 1.5227
H -2.2067 -1.1502 -0.0772
H -1.0209 -2.7984 2.0800
H -0.6557 -3.0718 0.3539
H 0.8180 -1.0946 2.1588

Vibrational wavenumbers, cm⁻¹: 26, 36, 55, 67, 92, 157, 163, 185, 236, 252, 273, 289, 317, 329, 340, 356, 371, 400, 446, 500, 540, 576, 613, 689, 736, 788, 837, 856, 883, 938, 942, 954, 960, 966, 993, 1001, 1015, 1040, 1062, 1086, 1123, 1135, 1192, 1223, 1226, 1253, 1259, 1267, 1270, 1282, 1287, 1305, 1338, 1355, 1401, 1406, 1410, 1427, 1442, 1479, 1488, 1494, 1503, 1510, 1516, 1521, 1605, 1700, 3026, 3030, 3035, 3062, 3078, 3088, 3090, 3102, 3107, 3108, 3115, 3124, 3142, 3149, 3163, 3846
Zero-point energy: 664.2 kJ/mol
Entropy at 298.15 K (vibrations below 60 cm^-1 counted as 60): 510.2 J/(mol K)
Rotational constants (GHz): 0.920, 0.447, 0.404

CC(C)(C/C=N\O)[C@@H]1CC[C@@H]1[N+](=O)[O-], C9H16N2O3:

30
CC(C)(C/C=N\O)[C@@H]1CC[C@@H]1[N+](=O)[O-] C9H16N2O3
C 2.1120 -0.5507 -0.6656
C 0.7551 0.1587 -0.6496
C 0.2210 0.1907 -2.0824
C 0.9095 1.6187 -0.1659
C 1.6787 1.7593 1.1092
N 1.2284 1.9430 2.2898
O -0.1786 1.9894 2.3130
C -0.1283 -0.6106 0.3335
C -0.4822 -2.1008 0.1240
C -1.8091 -1.8317 0.8677
C -1.6364 -0.3284 0.6079
N -2.3832 0.1319 -0.5997
O -2.7388 -0.6945 -1.4268
O -2.5608 1.3385 -0.7028
H 2.8305 0.0154 -1.2604
H 2.0151 -1.5405 -1.1122
H 2.5179 -0.6733 0.3393
H 0.9964 0.5844 -2.7409
H -0.6517 0.8314 -2.1892
H -0.0377 -0.8069 -2.4352
H 1.4511 2.1692 -0.9389
H -0.0754 2.0719 -0.0597
H 2.7608 1.7133 1.0843
H -0.3511 2.2176 3.2292
H 0.3292 -0.5139 1.3221
H 0.1978 -2.8338 0.5502
H -0.6668 -2.3351 -0.9220
H -1.7285 -2.0279 1.9348
H -2.7111 -2.2849 0.4703
H -1.8638 0.3996 1.3761

Vibrational wavenumbers, cm⁻¹: 47, 66, 90, 100, 129, 134, 179, 210, 250, 266, 273, 307, 322, 344, 370, 386, 418, 452, 471, 512, 592, 616, 668, 671, 740, 778, 831, 875, 886, 914, 919, 931, 953, 959, 970, 998, 1003, 1029, 1054, 1088, 1105, 1123, 1182, 1207, 1227, 1249, 1250, 1273, 1274, 1296, 1310, 1333, 1354, 1362, 1385, 1396, 1405, 1411, 1428, 1471, 1488, 1493, 1499, 1502, 1513, 1530, 1601, 1710, 3026, 3040, 3041, 3043, 3082, 3087, 3103, 3107, 3110, 3114, 3137, 3141, 3161, 3172, 3175, 3840
Zero-point energy: 667.2 kJ/mol
Entropy at 298.15 K (vibrations below 60 cm^-1 counted as 60): 492.2 J/(mol K)
Rotational constants (GHz): 0.914, 0.572, 0.509